Calculated bond dissociation enthalpies (gas phase, 298.15 K, machine-learned potential, ±2 kJ/mol):

CN(C)CC(=O)C(F)F

{"bond": "C-N", "radicals_formed": "C[N]C + [CH2]C(=O)C(F)F", "bond_dissociation_enthalpy_kj_per_mol": 296.8}
{"bond": "C-H", "radicals_formed": "CN(C)[CH]C(=O)C(F)F + [H] (hydrogen atom)", "bond_dissociation_enthalpy_kj_per_mol": 305.6}
{"bond": "C-C", "radicals_formed": "[CH2]N(C)C + O=[C]C(F)F", "bond_dissociation_enthalpy_kj_per_mol": 322.2}
{"bond": "C-N", "radicals_formed": "[CH3] (methyl radical) + C[N]CC(=O)C(F)F", "bond_dissociation_enthalpy_kj_per_mol": 329.9}
{"bond": "C-C", "radicals_formed": "CN(C)C[C]=O + F[CH]F", "bond_dissociation_enthalpy_kj_per_mol": 332.6}
{"bond": "C-H", "radicals_formed": "[CH2]N(C)CC(=O)C(F)F + [H] (hydrogen atom)", "bond_dissociation_enthalpy_kj_per_mol": 387.5}
{"bond": "C-H", "radicals_formed": "CN(C)CC(=O)[C](F)F + [H] (hydrogen atom)", "bond_dissociation_enthalpy_kj_per_mol": 389.8}
{"bond": "C-F", "radicals_formed": "CN(C)CC(=O)[CH]F + [F] (fluorine atom)", "bond_dissociation_enthalpy_kj_per_mol": 450.2}

CN(C)CC(=O)CCl

{"bond": "C-N", "radicals_formed": "C[N]C + [CH2]C(=O)CCl", "bond_dissociation_enthalpy_kj_per_mol": 303.3}
{"bond": "C-C", "radicals_formed": "[CH2]N(C)C + O=[C]CCl", "bond_dissociation_enthalpy_kj_per_mol": 313.9}
{"bond": "C-Cl", "radicals_formed": "[CH2]C(=O)CN(C)C + [Cl] (chlorine atom)", "bond_dissociation_enthalpy_kj_per_mol": 315.6}
{"bond": "C-H", "radicals_formed": "CN(C)[CH]C(=O)CCl + [H] (hydrogen atom)", "bond_dissociation_enthalpy_kj_per_mol": 322.0}
{"bond": "C-C", "radicals_formed": "CN(C)C[C]=O + [CH2]Cl", "bond_dissociation_enthalpy_kj_per_mol": 327.9}
{"bond": "C-N", "radicals_formed": "[CH3] (methyl radical) + C[N]CC(=O)CCl", "bond_dissociation_enthalpy_kj_per_mol": 329.0}
{"bond": "C-H", "radicals_formed": "CN(C)CC(=O)[CH]Cl + [H] (hydrogen atom)", "bond_dissociation_enthalpy_kj_per_mol": 374.1}
{"bond": "C-H", "radicals_formed": "[CH2]N(C)CC(=O)CCl + [H] (hydrogen atom)", "bond_dissociation_enthalpy_kj_per_mol": 388.3}